Isomers (calculated, isolated molecules, 298.15 K):

C5H5NO3 (±0.018 eV):

| isomer | relative enthalpy (eV) |
| --- | --- |
| C#CN[C@@H](C=O)C(=O)O | 2.669 |
| N#CC(=O)CC(=O)CO | 1.763 |
| N#C[C@@H]1C[C@@H](O)C(=O)O1 | 1.064 |
| N#C[C@@H]1C[C@@H](O)OC1=O | 0.658 |
| NCC1=CC(=O)OC1=O | 0.592 |
| O=C[C@@H]1CC(=O)NC1=O | 0.000 |

C8H6N2O (±0.009 eV):

| isomer | relative enthalpy (eV) |
| --- | --- |
| C=C/C=C(/CC#N)C(=O)C#N | 0.120 |
| C=C/C=C(\CC#N)C(=O)C#N | 0.000 |

C11H15P (±0.02 eV):

| isomer | relative enthalpy (eV) |
| --- | --- |
| C/C=C/c1cccc(P(C)C)c1 | 0.062 |
| Cc1cccc(/C=C/P(C)C)c1 | 0.000 |

C3H5FN4 (±0.016 eV):

| isomer | relative enthalpy (eV) |
| --- | --- |
| CCn1nnnc1F | 1.336 |
| FCNc1ncn[nH]1 | 0.000 |

C6H8O4 (±0.009 eV):

| isomer | relative enthalpy (eV) |
| --- | --- |
| C[C@@H](O)/C=C\C(=O)C(=O)O | 0.052 |
| C[C@@H](O)/C=C/C(=O)C(=O)O | 0.000 |

C16H17P (±0.012 eV):

| isomer | relative enthalpy (eV) |
| --- | --- |
| CP(C)/C=C\c1cccc(-c2ccccc2)c1 | 0.074 |
| CP(C)/C=C/c1cccc(-c2ccccc2)c1 | 0.000 |